**Conformers, computed (gas phase, atoms numbered as in the SMILES, hydrogens last, from a machine-learned potential, ±0.4 kJ/mol)**

CCC[C@H](C)[C@@H]1C[C@@H](C(C)=O)CCCO1

| conformer | shape | relative energy (kJ/mol) |
| --- | --- | --- |
| 1 | C1-C2-C3-C4 173°; C2-C3-C4-C5 -178°; C3-C4-C6-C7 -179°; C7-C8-C9-C10 -152° | 0.00 |
| 2 | C1-C2-C3-C4 -173°; C2-C3-C4-C5 -56°; C3-C4-C6-C7 -60°; C7-C8-C9-C10 -177° | 0.39 |
| 3 | C1-C2-C3-C4 -59°; C2-C3-C4-C5 -56°; C3-C4-C6-C7 -163°; C7-C8-C9-C10 -150° | 2.06 |
| 4 | C1-C2-C3-C4 175°; C2-C3-C4-C5 -173°; C3-C4-C6-C7 48°; C7-C8-C9-C10 -177° | 2.94 |
| 5 | C1-C2-C3-C4 59°; C2-C3-C4-C5 180°; C3-C4-C6-C7 -178°; C7-C8-C9-C10 72° | 4.77 |

NC(=O)CN(COC(=O)O)C(=O)c1cnnc(S)c1C(=O)O

| conformer | shape | relative energy (kJ/mol) |
| --- | --- | --- |
| 1 | H23-N1-C2-O3 158°; N1-C2-C4-N5 132°; C2-C4-N5-C6 103°; C4-N5-C6-O7 -84°; N5-C6-O7-C8 88° | 0.00 |
| 2 | H23-N1-C2-O3 -4°; N1-C2-C4-N5 -74°; C2-C4-N5-C6 -89°; C4-N5-C6-O7 -97°; N5-C6-O7-C8 177°; hydrogen bond N1-H···O12 2.13 Å; hydrogen bond O10-H···O21 1.97 Å | 8.36 |
| 3 | H23-N1-C2-O3 -160°; N1-C2-C4-N5 -140°; C2-C4-N5-C6 -90°; C4-N5-C6-O7 -65°; N5-C6-O7-C8 -81° | 8.98 |
| 4 | H23-N1-C2-O3 -163°; N1-C2-C4-N5 -158°; C2-C4-N5-C6 -103°; C4-N5-C6-O7 86°; N5-C6-O7-C8 -83° | 10.71 |
| 5 | H23-N1-C2-O3 9°; N1-C2-C4-N5 152°; C2-C4-N5-C6 89°; C4-N5-C6-O7 87°; N5-C6-O7-C8 171° | 15.80 |

COC(=O)c1ccnc(C(C)(C)C)c1

| conformer | shape | relative energy (kJ/mol) |
| --- | --- | --- |
| 1 | C1-O2-C3-O4 0°; O2-C3-C5-C6 0°; N8-C9-C10-C11 -180° | 0.00 |
| 2 | C1-O2-C3-O4 0°; O2-C3-C5-C6 180°; N8-C9-C10-C11 180° | 0.28 |
| 3 | C1-O2-C3-O4 0°; O2-C3-C5-C6 0°; N8-C9-C10-C11 1° | 3.42 |
| 4 | C1-O2-C3-O4 0°; O2-C3-C5-C6 -180°; N8-C9-C10-C11 0° | 3.74 |